## Proton affinities, calculated (isolated molecules, 298.15 K, machine-learned potential, ±0.02 eV)

### COC1CCN(CO)C1

ion formed	atom	proton affinity (eV)
COC1CC[NH+](CO)C1	N	10.008
C[OH+]C1CCN(CO)C1	O	9.350

### COC1CCN(O)C1

ion formed	atom	proton affinity (eV)
COC1CC[NH+](O)C1	N	9.718
C[OH+]C1CCN(O)C1	O	8.987

### COC1CCN(OC)C1

ion formed	atom	proton affinity (eV)
COC1CC[NH+](OC)C1	N	9.761
COC1CCN([OH+]C)C1	O	9.144
CON1CCC([OH+]C)C1	O	9.103